Calculated vibrations (isolated molecules, harmonic)

COc1ccc(CSSCC(=O)O)cc1, C10H12O3S2:

Harmonic vibrations (cm^-1): 21, 36, 42, 54, 62, 94, 133, 150, 176, 234, 249, 267, 285, 337, 376, 418, 421, 454, 518, 524, 538, 551, 598, 643, 669, 676, 744, 758, 787, 825, 844, 849, 879, 891, 926, 951, 972, 1031, 1080, 1122, 1126, 1160, 1183, 1198, 1213, 1229, 1230, 1259, 1269, 1292, 1335, 1349, 1384, 1452, 1455, 1470, 1480, 1507, 1518, 1555, 1628, 1662, 1809, 3025, 3053, 3071, 3094, 3119, 3160, 3162, 3180, 3182, 3206, 3224, 3776
Zero-point energy: 545 kJ/mol
Entropy at 298.15 K (vibrations below 60 cm^-1 counted as 60): 531.5 J/(mol K)
Rotational constants (GHz): 0.719, 0.339, 0.279

COc1ccc(CSSCC2CC2)cc1, C12H16OS2:

Harmonic vibrations (cm^-1): 29, 36, 57, 68, 76, 99, 125, 152, 172, 213, 245, 253, 278, 339, 346, 377, 390, 423, 452, 522, 538, 550, 644, 675, 744, 747, 757, 783, 811, 824, 845, 845, 850, 888, 894, 945, 950, 972, 998, 1031, 1049, 1078, 1082, 1103, 1120, 1139, 1158, 1183, 1195, 1204, 1212, 1222, 1229, 1254, 1259, 1266, 1291, 1334, 1349, 1411, 1452, 1469, 1472, 1479, 1480, 1507, 1515, 1518, 1555, 1627, 1661, 3022, 3053, 3063, 3091, 3118, 3123, 3140, 3147, 3159, 3168, 3174, 3183, 3203, 3219, 3229, 3243
Zero-point energy: 671 kJ/mol
Entropy at 298.15 K (vibrations below 60 cm^-1 counted as 60): 534.0 J/(mol K)
Rotational constants (GHz): 0.612, 0.381, 0.271

COc1ccc(CSSCCCl)cc1, C10H13ClOS2:

Harmonic vibrations (cm^-1): 11, 38, 50, 64, 78, 104, 142, 159, 208, 233, 248, 253, 281, 332, 343, 380, 421, 455, 517, 524, 551, 643, 678, 713, 744, 757, 758, 770, 825, 844, 849, 891, 952, 973, 985, 1030, 1076, 1080, 1121, 1142, 1159, 1184, 1196, 1214, 1228, 1235, 1268, 1295, 1301, 1326, 1335, 1349, 1452, 1467, 1471, 1481, 1496, 1507, 1518, 1556, 1628, 1662, 3022, 3051, 3065, 3092, 3098, 3120, 3141, 3160, 3168, 3172, 3184, 3208, 3223
Zero-point energy: 558 kJ/mol
Entropy at 298.15 K (vibrations below 60 cm^-1 counted as 60): 524.7 J/(mol K)
Rotational constants (GHz): 0.574, 0.377, 0.269

COc1ccc(CSSCCN)cc1, C10H15NOS2:

Harmonic vibrations (cm^-1): 21, 36, 49, 64, 94, 112, 148, 185, 190, 230, 251, 260, 279, 340, 345, 378, 423, 446, 473, 518, 526, 555, 644, 648, 676, 745, 757, 824, 835, 843, 849, 869, 892, 941, 947, 976, 1031, 1038, 1081, 1121, 1125, 1156, 1160, 1183, 1195, 1208, 1214, 1230, 1262, 1289, 1306, 1337, 1340, 1355, 1426, 1451, 1454, 1467, 1480, 1507, 1514, 1517, 1554, 1629, 1654, 1663, 2998, 3023, 3051, 3053, 3068, 3091, 3118, 3130, 3160, 3174, 3183, 3206, 3220, 3499, 3588
Zero-point energy: 627 kJ/mol
Entropy at 298.15 K (vibrations below 60 cm^-1 counted as 60): 522.7 J/(mol K)
Rotational constants (GHz): 0.822, 0.333, 0.282

COc1ccc(CSSCS(C)(=O)=O)cc1, C10H14O3S3:

Harmonic vibrations (cm^-1): 25, 29, 38, 60, 72, 93, 117, 142, 177, 194, 209, 232, 250, 276, 294, 317, 344, 369, 379, 424, 446, 448, 509, 520, 528, 556, 644, 671, 678, 745, 757, 757, 765, 828, 844, 851, 860, 891, 950, 969, 978, 981, 1030, 1079, 1121, 1132, 1158, 1173, 1183, 1195, 1214, 1229, 1232, 1262, 1293, 1338, 1350, 1356, 1376, 1400, 1453, 1454, 1462, 1465, 1480, 1507, 1516, 1554, 1628, 1662, 3024, 3054, 3063, 3065, 3094, 3124, 3147, 3164, 3169, 3173, 3180, 3182, 3208, 3221
Zero-point energy: 606 kJ/mol
Entropy at 298.15 K (vibrations below 60 cm^-1 counted as 60): 563.6 J/(mol K)
Rotational constants (GHz): 0.500, 0.282, 0.213

COc1ccc(CSSCSC)cc1, C10H14OS3:

Harmonic vibrations (cm^-1): 21, 33, 51, 58, 91, 103, 122, 137, 168, 185, 211, 242, 255, 281, 306, 344, 377, 423, 447, 521, 530, 556, 645, 673, 713, 723, 745, 757, 772, 825, 838, 844, 850, 892, 948, 976, 980, 995, 1031, 1082, 1120, 1134, 1157, 1184, 1196, 1214, 1214, 1230, 1262, 1291, 1338, 1356, 1356, 1441, 1454, 1469, 1475, 1480, 1493, 1507, 1518, 1555, 1629, 1663, 3023, 3047, 3053, 3066, 3092, 3120, 3138, 3141, 3152, 3162, 3177, 3184, 3206, 3221
Zero-point energy: 582 kJ/mol
Entropy at 298.15 K (vibrations below 60 cm^-1 counted as 60): 540.8 J/(mol K)
Rotational constants (GHz): 0.585, 0.342, 0.242